Conformers, calculated (gas phase, atoms numbered as in the SMILES, hydrogens last, machine-learned potential, ±0.1 kcal/mol)

O=C(OC1CCCCCCC1)[C@@]12CCCCCC[C@H]1CCS2:

conformer,shape,energy above the lowest (kcal/mol)
1,O1-C2-O3-C4 -5°; C2-O3-C4-C5 152°; O1-C2-C12-C13 -145°,0.00
2,O1-C2-O3-C4 0°; C2-O3-C4-C5 83°; O1-C2-C12-C13 153°,1.14
3,O1-C2-O3-C4 5°; C2-O3-C4-C5 -156°; O1-C2-C12-C13 -5°,1.39
4,O1-C2-O3-C4 0°; C2-O3-C4-C5 -83°; O1-C2-C12-C13 -22°,1.45
5,O1-C2-O3-C4 1°; C2-O3-C4-C5 -153°; O1-C2-C12-C13 157°,1.87

O=C(OC1CCCCCCC1)C1CCCCC1:

conformer,shape,energy above the lowest (kcal/mol)
1,O1-C2-O3-C4 -2°; C2-O3-C4-C5 -81°; O1-C2-C12-C13 86°; C2 on C12 equatorial,0.00
2,O1-C2-O3-C4 -2°; C2-O3-C4-C5 -83°; O1-C2-C12-C13 91°; C2 on C12 equatorial,0.09
3,O1-C2-O3-C4 -1°; C2-O3-C4-C5 -81°; O1-C2-C12-C13 -130°; C2 on C12 equatorial,0.55
4,O1-C2-O3-C4 2°; C2-O3-C4-C5 69°; O1-C2-C12-C13 28°; C2 on C12 equatorial,2.13
5,O1-C2-O3-C4 -1°; C2-O3-C4-C5 -81°; O1-C2-C12-C13 118°; C2 on C12 axial,2.20

O=C(O[C@@H]1CCCCCO1)[C@H]1CCCS[C@H]2CCC[C@@H]21:

conformer,shape,energy above the lowest (kcal/mol)
1,O1-C2-O3-C4 6°; C2-O3-C4-C5 -152°; O1-C2-C11-C12 40°,0.00
2,O1-C2-O3-C4 10°; C2-O3-C4-C5 -163°; O1-C2-C11-C12 113°,1.15
3,O1-C2-O3-C4 12°; C2-O3-C4-C5 -158°; O1-C2-C11-C12 119°,1.76
4,O1-C2-O3-C4 5°; C2-O3-C4-C5 -88°; O1-C2-C11-C12 -99°,1.91
5,O1-C2-O3-C4 3°; C2-O3-C4-C5 -92°; O1-C2-C11-C12 -111°,2.45

O=C(O[C@@H]1CCCCN1)c1cnccn1:

conformer,shape,energy above the lowest (kcal/mol)
1,O1-C2-O3-C4 1°; C2-O3-C4-C5 -82°; O1-C2-C10-C11 1°; O3 on C4 axial,0.00
2,O1-C2-O3-C4 1°; C2-O3-C4-C5 -81°; O1-C2-C10-C11 -172°; O3 on C4 axial,1.32
3,O1-C2-O3-C4 0°; C2-O3-C4-C5 -82°; O1-C2-C10-C11 1°; O3 on C4 equatorial,3.80
4,O1-C2-O3-C4 1°; C2-O3-C4-C5 70°; O1-C2-C10-C11 5°; O3 on C4 equatorial; hydrogen bond N9-H···O1 2.19 Å,4.89
5,O1-C2-O3-C4 1°; C2-O3-C4-C5 -82°; O1-C2-C10-C11 -171°; O3 on C4 equatorial,5.05

O=C(O[C@@H]1CCCCN1)c1ncsn1:

conformer,shape,energy above the lowest (kcal/mol)
1,O1-C2-O3-C4 -2°; C2-O3-C4-C5 -168°; O1-C2-C10-N11 -3°; O3 on C4 equatorial; hydrogen bond N9-H···O1 2.30 Å,0.00
2,O1-C2-O3-C4 -2°; C2-O3-C4-C5 -168°; O1-C2-C10-N11 -176°; O3 on C4 equatorial,0.28
3,O1-C2-O3-C4 0°; C2-O3-C4-C5 -82°; O1-C2-C10-N11 1°; O3 on C4 equatorial,1.64
4,O1-C2-O3-C4 1°; C2-O3-C4-C5 -82°; O1-C2-C10-N11 -179°; O3 on C4 equatorial,1.90
5,O1-C2-O3-C4 1°; C2-O3-C4-C5 70°; O1-C2-C10-N11 3°; O3 on C4 equatorial; hydrogen bond N9-H···O1 2.20 Å,2.69

O=C(O[C@@H]1CCCCO1)c1nnsn1:

conformer,shape,energy above the lowest (kcal/mol)
1,O1-C2-O3-C4 6°; C2-O3-C4-C5 -156°; O1-C2-C10-N11 -174°; O3 on C4 axial,0.00
2,O1-C2-O3-C4 5°; C2-O3-C4-C5 -160°; O1-C2-C10-N11 -1°; O3 on C4 equatorial,1.65
3,O1-C2-O3-C4 1°; C2-O3-C4-C5 -85°; O1-C2-C10-N11 -1°; O3 on C4 equatorial,2.61
4,O1-C2-O3-C4 5°; C2-O3-C4-C5 -157°; O1-C2-C10-N11 -175°,4.03
5,O1-C2-O3-C4 6°; C2-O3-C4-C5 -158°; O1-C2-C10-N11 -174°,4.45